## Tautomeric equilibria, computed (isolated molecules, 298.15 K, ±0.5 to 1 kcal/mol)

tautomer A: tautomer B; ΔH (A to B) (kcal/mol); ΔG (A to B) (kcal/mol)
C=C(O)NCOC(=O)c1cccc(O)c1: CC(=O)NCOC(=O)c1cccc(O)c1; -24.3; -25.7
CC(=O)NCOC(=O)C1=CC=CC(=O)C1: CC(=O)NCOC(=O)c1cccc(O)c1; -18.2; -17.4
CC(O)=NCOC(=O)C1=CC=CC(=O)C1: CC(=O)NCOC(=O)c1cccc(O)c1; -32.5; -32.3
C=C(O)NCOC(=O)C1=CC=CC(=O)C1: CC(=O)NCOC(=O)c1cccc(O)c1; -42.8; -43.4
CC(O)=NN1CCC(O)C1: CC(=O)NN1CCC(O)C1; -5.8; -5.8
C=C(O)NN1CCC(O)C1: CC(=O)NN1CCC(O)C1; -26.0; -25.4
OC(O)=C(NC1CC1)C(F)F: O=C(O)C(NC1CC1)C(F)F; -19.3; -18.9
C=C(O)NCC(N)CC(C)(C)C: CC(=O)NCC(N)CC(C)(C)C; -24.8; -26.0
CC(O)=NCC(N)CC(C)(C)C: CC(=O)NCC(N)CC(C)(C)C; -12.5; -12.8
C#Cc1n[nH]c(=NC(=O)N=c2nns[nH]2)c2cccc(B(O)O)c12: C#Cc1nnc(NC(=O)Nc2nnsn2)c2cccc(B(O)O)c12; -21.3; -22.0
C#Cc1nnc(NC(=O)N=c2nns[nH]2)c2cccc(B(O)O)c12: C#Cc1nnc(NC(=O)Nc2nnsn2)c2cccc(B(O)O)c12; -19.6; -20.3
C#Cc1nnc(N=C(O)Nc2nnsn2)c2cccc(B(O)O)c12: C#Cc1nnc(NC(=O)Nc2nnsn2)c2cccc(B(O)O)c12; -3.8; -4.3
C[Si](C)(C)C(N)C(O)=NCC=O: C[Si](C)(C)C(N)C(=O)NCC=O; -14.8; -13.9
C[Si](C)(C)C(=N)C(O)NCC=O: C[Si](C)(C)C(N)C(=O)NCC=O; -23.1; -23.8
C[Si](C)(C)C(=N)C(O)NC=CO: C[Si](C)(C)C(N)C(=O)NCC=O; -30.2; -30.2
C[Si](C)(C)C(N)C(=O)NC=CO: C[Si](C)(C)C(N)C(=O)NCC=O; -6.1; -5.9
CC(=O)C=C1CCCS1(=O)=O: CC(=O)CC1=CCCS1(=O)=O; -2.0; -2.4
C=C(O)CC1=CCCS1(=O)=O: CC(=O)CC1=CCCS1(=O)=O; -9.6; -10.5
C=C(O)C=C1CCCS1(=O)=O: CC(=O)CC1=CCCS1(=O)=O; -12.1; -13.0
CC(O)=CC1=CCCS1(=O)=O: CC(=O)CC1=CCCS1(=O)=O; -2.9; -4.0